# Calculated electron affinities of radicals (gas phase, 298.15 K, ±0.5 kcal/mol)

| radical | anion | electron affinity (kcal/mol) |
| --- | --- | --- |
| [CH2]C(=O)OCCCSC | [CH2-]C(=O)OCCCSC | 45.0 |
| CSCC(C)C[N]C(C)=O | CSCC(C)C[N-]C(C)=O | 64.8 |
| [CH2]C(=O)NCC(C)CSC | [CH2-]C(=O)NCC(C)CSC | 39.3 |
| [CH2]C(=O)CC(C#N)Cc1ccc(C)cc1 | [CH2-]C(=O)CC(C#N)Cc1ccc(C)cc1 | 56.7 |
| CC(=O)[CH]C(C#N)Cc1ccc(C)cc1 | CC(=O)[CH-]C(C#N)Cc1ccc(C)cc1 | 57.0 |
| CC(=O)C[C](C#N)Cc1ccc(C)cc1 | CC(=O)C[C-](C#N)Cc1ccc(C)cc1 | 43.2 |
| COc1ccc([CH]C(=O)CC(O)C#N)cc1 | COc1ccc([CH-]C(=O)CC(O)C#N)cc1 | 60.9 |
| COc1ccc(CC(=O)[CH]C(O)C#N)cc1 | COc1ccc(CC(=O)[CH-]C(O)C#N)cc1 | 68.5 |
| COc1ccc(CC(=O)C[C](O)C#N)cc1 | COc1ccc(CC(=O)C[C-](O)C#N)cc1 | 31.9 |
| COc1ccc(CC(=O)CC([O])C#N)cc1 | COc1ccc(CC(=O)CC([O-])C#N)cc1 | 79.0 |
| CSC1OC1CC([O])=O | CSC1OC1CC(=O)[O-] | 88.5 |
| [C]#CCCC(C)C#N | [C-]#CCCC(C)C#N | 76.3 |
| C#CCC[C](C)C#N | C#CCC[C-](C)C#N | 32.7 |
| [C]#CC(O)C(C)O | [C-]#CC(O)C(C)O | 81.5 |
| C#CC([O])C(C)O | C#CC([O-])C(C)O | 64.8 |
| C#CC(O)C(C)[O] | C#CC(O)C(C)[O-] | 64.4 |
| O=C([N]C(Cl)Br)c1ccccc1 | O=C([N-]C(Cl)Br)c1ccccc1 | 89.4 |
| [C]#Cc1ccnc(CO)c1 | [C-]#Cc1ccnc(CO)c1 | 87.4 |
| C#Cc1ccnc(C[O])c1 | C#Cc1ccnc(C[O-])c1 | 52.9 |
| C[CH]C(=O)NC[N+](=O)[O-] | C[CH-]C(=O)NC[N+](=O)[O-] | 44.1 |
| CCC(=O)[N]C[N+](=O)[O-] | CCC(=O)[N-]C[N+](=O)[O-] | 79.5 |
| CSC1=C[N]c2cc(C(=O)O)ccc21 | CSc1c[n-]c2cc(C(=O)O)ccc12 | 65.3 |
| CSc1c[nH]c2cc(C([O])=O)ccc12 | CSc1c[nH]c2cc(C(=O)[O-])ccc12 | 82.8 |